# Calculated electron affinities of radicals (isolated molecules, 298.15 K, ±0.6 kcal/mol)

| radical | anion | electron affinity (kcal/mol) |
| --- | --- | --- |
| [CH2]S(=O)(=O)c1ccc(-c2ccccc2)cn1 | [CH2-]S(=O)(=O)c1ccc(-c2ccccc2)cn1 | 55.9 |